Computed reaction energies (gas phase, 298.15 K, machine-learned potential, ±3 kJ/mol):

reaction	type	heat of reaction (kJ/mol)
CS(=O)(=O)N1CCC(O)CC1=O → CS(=O)(=O)N1CCC=CC1=O + O (water)	loss of water	34
CS(=O)(=O)N1CCC(O)CC1=O → CS(=O)(=O)N1CCC(=O)CC1=O + [H][H] (hydrogen)	loss of hydrogen from the alcohol	66
CS(=O)(=O)N1CCC(O)CC1=O + ClCl (chlorine) → CS(=O)(=O)N1CC(Cl)C(O)CC1=O + Cl (hydrogen chloride)	chlorination of a saturated carbon	-126
CS(=O)(=O)N1CCC(O)CC1=O → CS(=O)(=O)N1CC=CCC1=O + O (water)	loss of water	44
CS(=O)(=O)N1CCC(S)CC1=O + ClCl (chlorine) → CS(=O)(=O)N1CC(Cl)C(S)CC1=O + Cl (hydrogen chloride)	chlorination of a saturated carbon	-125
CS(=O)(=O)N1CCC(S)CC1=O + ClCl (chlorine) → O=C1CC(S)CCN1S(=O)(=O)CCl + Cl (hydrogen chloride)	chlorination of a saturated carbon	-98
CSC1CCN(C(C)(C)C)C(=O)C1 + C (methane) → CC (ethane) + CSC1CCN(C(C)C)C(=O)C1	exchange of groups with methane	2
CSC1CCN(C(C)(C)C)C(=O)C1 + ClCl (chlorine) → CSC1CCN(C(C)(C)CCl)C(=O)C1 + Cl (hydrogen chloride)	chlorination of a saturated carbon	-126
CSC1CCN(C(C)(C)C)C(=O)C1 + OO (hydrogen peroxide) → CS(=O)C1CCN(C(C)(C)C)C(=O)C1 + O (water)	oxidation of the sulfur atom with hydrogen peroxide	-220
CSC1CCN(C(C)(C)C)C(=O)C1 + ClCl (chlorine) → CSC1(Cl)CCN(C(C)(C)C)C(=O)C1 + Cl (hydrogen chloride)	chlorination of a saturated carbon	-133